# Effects of one substituent (computed, isolated molecules, 298.15 K, ±2 kJ/mol)

## Bond dissociation enthalpy

substituent,molecule,product,bond dissociation enthalpy (kJ/mol)
phenyl,CC(Cc1ccccc1)C(C)(C)C,C[CH]C(C)(C)C + [CH2]c1ccccc1,311.9
mercapto,CC(CS)C(C)(C)C,C[CH]C(C)(C)C + [CH2]S,335.8
acetamido,CC(=O)NCC(C)C(C)(C)C,[CH2]NC(C)=O + C[CH]C(C)(C)C,336.6
methyl,CCC(C)C(C)(C)C,[CH2]C + C[CH]C(C)(C)C,353.3
ethyl,CCCC(C)C(C)(C)C,[CH2]CC + C[CH]C(C)(C)C,354.9
acetoxy,CC(=O)OCC(C)C(C)(C)C,[CH2]OC(C)=O + C[CH]C(C)(C)C,362.1
H,CC(C)C(C)(C)C,[CH3] + C[CH]C(C)(C)C,362.4
bromo,CC(CBr)C(C)(C)C,C[CH]C(C)(C)C + [CH2]Br,363.5
nitro,CC(C[N+](=O)[O-])C(C)(C)C,C[CH]C(C)(C)C + [CH2][N+](=O)[O-],369.1
fluoro,CC(CF)C(C)(C)C,C[CH]C(C)(C)C + [CH2]F,370.9
trifluoromethyl,CC(CC(F)(F)F)C(C)(C)C,C[CH]C(C)(C)C + [CH2]C(F)(F)F,372.9
methylsulfonyl,CC(CS(C)(=O)=O)C(C)(C)C,C[CH]C(C)(C)C + [CH2]S(C)(=O)=O,375.3

substituent,molecule,product,bond dissociation enthalpy (kJ/mol)
4-(trifluoromethyl)phenyl,N#CCCC(=O)Cc1ccc(C(F)(F)F)cc1,N#CCC[C]=O + [CH2]c1ccc(C(F)(F)F)cc1,303.0
4-fluorophenyl,N#CCCC(=O)Cc1ccc(F)cc1,N#CCC[C]=O + [CH2]c1ccc(F)cc1,305.4
propynyl,CC#CCC(=O)CCC#N,[CH2]C#CC + N#CCC[C]=O,306.2
methyl,CCC(=O)CCC#N,[CH2]C + N#CCC[C]=O,357.0
methylsulfinyl,CS(=O)CC(=O)CCC#N,[CH2]S(C)=O + N#CCC[C]=O,357.1
H,CC(=O)CCC#N,[CH3] + N#CCC[C]=O,359.9
trimethylsilyl,C[Si](C)(C)CC(=O)CCC#N,[CH2][Si](C)(C)C + N#CCC[C]=O,364.4

## Loss of hydrogen chloride

substituent,molecule,product,reaction enthalpy (kJ/mol)
2-furyl,ClC(Cl)Cc1ccco1,ClC=Cc1ccco1 + Cl,42.0
methoxy,COCC(Cl)Cl,COC=CCl + Cl,43.2
cyano,N#CCC(Cl)Cl,N#CC=CCl + Cl,46.6
carboxy,O=C(O)CC(Cl)Cl,O=C(O)C=CCl + Cl,48.1
2-hydroxyethyl,OCCCC(Cl)Cl,OCCC=CCl + Cl,53.6
ethyl,CCCC(Cl)Cl,CCC=CCl + Cl,53.8
fluoro,FCC(Cl)Cl,FC=CCl + Cl,56.4
aminomethyl,NCCC(Cl)Cl,NCC=CCl + Cl,60.0
hydroxymethyl,OCCC(Cl)Cl,OCC=CCl + Cl,60.8
H,CC(Cl)Cl,C=CCl + Cl,63.4